**Electron affinities of radicals (calculated, isolated molecules, 298.15 K, ±0.5 kcal/mol)**

radical: anion; electron affinity (kcal/mol)
COC(=O)[CH]CC(C)SC: COC(=O)[CH-]CC(C)SC; 42.4
[CH2]C(=O)c1ccc(Br)o1: [CH2-]C(=O)c1ccc(Br)o1; 51.7
N#C[CH]SCC(F)(F)F: N#C[CH-]SCC(F)(F)F; 52.0